Bonds broken and formed (computed, gas phase, 298.15 K, bond dissociation enthalpies in kcal/mol, ±0.5 kcal/mol)

CCOC1CCNCC1 + CCl (chloromethane) -> CCOC + ClC1CCNCC1
Broken: O-C in CCOC1CCNCC1 86.7, C-Cl in CCl (chloromethane) 83.6
Formed: O-C in CCOC 83.7, C-Cl in ClC1CCNCC1 86.1
ΔH = 170.3 - 169.8 = 0.5 kcal/mol